# Computed conformers (gas phase, atoms numbered as in the SMILES, hydrogens last, from a machine-learned potential, ±0.4 kJ/mol)

## C=Cc1cc2ccc(C(=O)OC)cc2o1

conformer  shape                                                    ΔE (kJ/mol)
1          C1-C2-C3-C4 -180°; C7-C8-C9-O10 0°; C8-C9-O11-C12 -180°  0.0
2          C1-C2-C3-C4 180°; C7-C8-C9-O10 180°; C8-C9-O11-C12 180°  0.3
3          C1-C2-C3-C4 0°; C7-C8-C9-O10 0°; C8-C9-O11-C12 180°      6.7
4          C1-C2-C3-C4 -1°; C7-C8-C9-O10 180°; C8-C9-O11-C12 180°   7.0

## C=Cc1cc2ccc(C)cc2o1

conformer  shape              ΔE (kJ/mol)
1          C1-C2-C3-C4 -180°  0.0
2          C1-C2-C3-C4 0°     7.1

## C=Cc1cc2ccc(C3CC3)cc2o1

conformer  shape                                  ΔE (kJ/mol)
1          C1-C2-C3-C4 -180°; C7-C8-C9-C10 -145°  0.0
2          C1-C2-C3-C4 -180°; C7-C8-C9-C10 35°    0.0
3          C1-C2-C3-C4 180°; C7-C8-C9-C10 126°    3.4
4          C1-C2-C3-C4 0°; C7-C8-C9-C10 145°      7.2
5          C1-C2-C3-C4 0°; C7-C8-C9-C10 126°      10.5

## C=Cc1cc2ccc(C=O)cc2o1

conformer  shape                                  ΔE (kJ/mol)
1          C1-C2-C3-C4 -180°; C7-C8-C9-O10 -180°  0.0
2          C1-C2-C3-C4 -1°; C7-C8-C9-O10 -180°    6.8

## C=Cc1cc2ccc(CN)cc2o1

conformer  shape                                                     ΔE (kJ/mol)
1          C1-C2-C3-C4 179°; C7-C8-C9-N10 150°; C8-C9-N10-H22 -67°   0.0
2          C1-C2-C3-C4 180°; C7-C8-C9-N10 -88°; C8-C9-N10-H22 57°    0.2
3          C1-C2-C3-C4 -180°; C7-C8-C9-N10 48°; C8-C9-N10-H22 -177°  0.6
4          C1-C2-C3-C4 1°; C7-C8-C9-N10 88°; C8-C9-N10-H22 59°       7.3
5          C1-C2-C3-C4 1°; C7-C8-C9-N10 48°; C8-C9-N10-H22 65°       7.5

## C=Cc1cc2ccc(Cc3ccccc3)cc2o1

conformer  shape                                                     ΔE (kJ/mol)
1          C1-C2-C3-C4 -179°; C7-C8-C9-C10 64°; C8-C9-C10-C11 64°    0.0
2          C1-C2-C3-C4 -179°; C7-C8-C9-C10 131°; C8-C9-C10-C11 116°  0.3
3          C1-C2-C3-C4 180°; C7-C8-C9-C10 121°; C8-C9-C10-C11 120°   0.5
4          C1-C2-C3-C4 179°; C7-C8-C9-C10 127°; C8-C9-C10-C11 -51°   0.5
5          C1-C2-C3-C4 -180°; C7-C8-C9-C10 75°; C8-C9-C10-C11 74°    0.9